Geometry (calculated, isolated molecules, Å, at the energy minimum)

27
C9H15NO2
C 2.4715 1.8771 0.1975
O -1.3349 0.6056 -0.4400
H -2.8702 -4.1462 -0.4780
N 2.9447 1.1982 -1.0012
H 2.9220 1.5106 1.1280
H 3.9401 1.3300 -1.1129
H 2.7857 0.2036 -0.9107
H -0.9539 3.8295 2.3123
H -1.0565 3.5485 0.4864
C -1.9234 -3.6402 -0.5848
H -1.0623 -4.2242 -0.2939
H -2.5949 -2.5364 -2.4005
H -2.8089 -1.6784 -0.0801
H -0.7066 -1.6931 1.4155
C -0.6624 -1.5800 0.3291
C -1.8766 -2.1619 -0.3322
C 0.9686 1.7407 0.3092
H 2.7017 2.9391 0.1140
H -0.7882 -2.6240 -2.2034
H 0.2420 -2.0984 0.0058
O 0.7217 0.3169 0.4379
C 0.4168 2.4491 1.5036
H 0.4901 2.0880 -0.6043
H 0.8736 2.2077 2.4572
C -0.4986 -0.1076 0.0471
C -1.7596 -2.6801 -1.7336
C -0.5816 3.3260 1.4320

Structure: C=C[C@@H](CN)OC(=O)CC1CC1

28
C8H16NO2P
C 1.1517 -1.4088 -2.6253
C -1.5593 3.1624 -0.0162
H 2.3522 -1.4426 -0.9012
H -0.7290 -1.5181 -0.8120
H 0.4694 1.0749 2.4315
H -1.2539 1.5053 2.4584
H 1.3564 3.2300 -0.9925
H -0.5765 -2.4362 2.1917
H 2.0187 1.9703 0.0491
C -0.3937 1.3220 1.8169
C 1.3485 -1.4750 -1.3103
H 0.6541 1.6028 -1.0210
N -0.7028 -3.1266 1.4636
H -1.6297 -2.9799 1.0848
H -2.3851 3.3985 0.6535
H 1.9783 -1.3299 -3.3162
P -0.0226 2.9336 0.9564
H 0.2075 -3.7523 -0.3009
H -1.8211 2.2825 -0.6021
C 1.0994 2.3652 -0.3812
H 1.2882 -3.0466 0.8888
O 0.3747 -0.5583 0.6458
O -1.7931 0.0183 0.3720
H 0.1534 -1.4321 -3.0423
C 0.2384 -1.6245 -0.3239
H -1.4116 4.0127 -0.6819
C -0.7149 0.2012 0.8837
C 0.3024 -2.9490 0.4308

Structure: C=C[C@@H](CN)OC(=O)CP(C)C

32
C12H14N2O4
O 2.3192 1.2281 -0.6678
C 0.1121 0.9250 1.6630
C 1.1509 1.4630 -0.5004
H -2.4128 0.5466 -3.9946
C 1.7427 -1.7204 -2.1455
H 1.7386 -2.7724 -1.8993
N -1.1458 -2.2723 4.1267
C -1.6646 -0.3130 2.7403
C 1.0499 0.0463 2.2095
H -0.3494 -1.4778 -2.0174
N -1.7638 0.4063 -3.2339
H -2.0705 0.9917 -2.4686
C 0.5707 2.0486 0.7659
O -2.3445 -2.3882 4.3359
C 0.5892 0.4319 -2.5627
H 2.0999 0.1834 1.9890
H 1.3537 -1.6951 3.4495
H -0.3074 1.8550 -3.8655
O 0.1823 1.1945 -1.3898
H -2.7073 -0.4752 2.9620
C 0.6117 -1.0211 -2.2126
H -1.9721 1.4055 1.5029
H -0.1509 0.2288 -4.5357
O -0.2848 -3.0125 4.5785
C -0.7088 -1.1632 3.2701
H 1.5845 0.7654 -2.8517
C -1.2413 0.7330 1.9304
H -0.2658 2.6994 0.5223
C 0.6460 -1.0054 3.0180
H 1.3545 2.6272 1.2496
H 2.7002 -1.2517 -2.3291
C -0.4166 0.7886 -3.6390

Structure: C=C[C@@H](CN)OC(=O)Cc1ccc([N+](=O)[O-])cc1